**Chair cut from diamond, C12H18, heated, 1.5 ps at each temperature, computed**

temperature (K): 300, 700, 1100, 1600, 2200
bonds left from before heating: 100%, 100%, 100%, 100%, 100%
pieces: 1, 1, 1, 1, 1
outcome: holds its shape, holds its shape, holds its shape, holds its shape, bends but holds

Relaxed (Å):
C -3.56 -1.85 1.61
C -3.80 0.33 3.23
C -3.77 1.53 2.16
C -2.37 -2.56 0.95
C -3.00 -0.80 2.56
C -3.00 0.92 0.98
C -2.68 0.75 4.21
C -2.63 2.44 2.66
C -1.39 -1.60 0.27
C -2.01 0.17 1.89
C -1.75 1.24 3.07
C -0.85 -0.53 1.23
H -4.22 -1.43 0.85
H -4.15 -2.57 2.17
H -4.77 0.09 3.65
H -4.73 2.00 1.95
H -2.72 -3.30 0.23
H -1.83 -3.11 1.73
H -2.48 -1.37 3.33
H -3.57 0.26 0.34
H -2.54 1.69 0.36
H -2.94 1.56 4.88
H -2.31 -0.09 4.80
H -2.87 3.08 3.51
H -2.24 3.06 1.86
H -0.56 -2.17 -0.15
H -1.89 -1.11 -0.57
H -0.71 1.44 3.32
H -0.23 -1.01 1.99
H -0.21 0.17 0.69

**Dumbbell cut from germanium, Ge29H40, heated, 1.5 ps at each temperature**

| temperature (K) | bonds left from before heating | pieces | outcome |
| --- | --- | --- | --- |
| 300 | 100% | 1 | holds its shape |
| 700 | 100% | 1 | holds its shape |
| 1100 | 100% | 1 | holds its shape |
| 1600 | 100% | 1 | holds its shape |
| 2200 | 100% | 1 | holds its shape |

**Dumbbell cut from zinc sulfide, Zn12S12**

Root-mean-square spreads of the atoms along three axes (Å): as cut 6.6 × 1.4 × 1.4, relaxed 3.0 × 1.9 × 1.4

Energy released: 20.0 eV, ±2%

**Letter cut from silver chloride, Ag21Cl21**

Root-mean-square spreads of the atoms along three axes (Å): as cut 5.2 × 3.4 × 1.3, relaxed 3.9 × 2.6 × 1.9

Energy released: 11.8 eV, ±2%

**Starfish cut from table salt, Na18Cl18**

Root-mean-square spreads of the atoms along three axes (Å): as cut 4.8 × 4.0 × 1.3, relaxed 4.2 × 2.6 × 1.5

Energy released: 14.4 eV, ±2%

As cut (Å):
Cl (-11.03, -2.79, -0.02); Na (-10.97, 0.01, 0.00); Na (-8.24, -2.81, -0.00); Cl (-8.23, -0.01, 0.03); Na (-5.52, -10.99, 0.01); Cl (-5.52, -2.74, -0.02); Na (-5.51, -0.01, -0.03); Cl (-5.49, 8.25, 0.03); Cl (-2.77, -11.03, -0.02); Na (-2.74, -8.27, -0.02); Cl (-2.78, -5.44, 0.02); Cl (-2.73, -2.79, -2.77); Na (-2.76, -2.72, -0.04); Cl (-2.73, -2.77, 2.76); Na (-2.74, 0.03, -2.75); Cl (-2.70, -0.03, 0.02); Na (-2.73, 0.02, 2.73); Na (-2.77, 2.72, -0.01); Cl (-2.72, 5.54, -0.03); Na (-2.75, 8.24, -0.04); Na (0.03, -5.50, -0.00); Na (0.01, -2.72, -2.76); Cl (0.02, -2.73, -0.01); Na (0.00, -2.76, 2.76); Cl (0.03, 0.01, -2.77); Na (-0.01, -0.01, 0.01); Cl (-0.02, 0.02, 2.76); Cl (0.01, 2.78, -0.03); Cl (2.75, -5.49, -0.01); Na (2.77, -2.75, 0.04); Cl (2.73, -0.01, -0.01); Na (2.74, 2.72, 0.00); Na (5.54, -5.50, 0.00); Cl (5.49, 2.77, 0.04); Na (5.53, 5.53, -0.03); Cl (8.23, 5.52, -0.01)

Relaxed (Å):
Cl (-8.57, -3.82, -1.02); Na (-9.13, -1.31, -1.55); Na (-6.20, -2.86, -0.18); Cl (-7.05, -0.34, -0.06); Na (-8.18, -5.35, 0.96); Cl (-3.54, -2.22, -0.40); Na (-4.52, 0.25, 0.37); Cl (-9.03, 0.49, -3.31); Cl (-5.99, -4.51, 1.88); Na (-3.40, -4.08, 1.83); Cl (-1.55, -5.55, 0.76); Cl (-1.13, -2.58, -3.56); Na (-1.15, -1.07, 0.79); Cl (-1.76, -2.42, 3.09); Na (-2.81, -0.76, -2.68); Cl (-2.52, 1.35, 1.66); Na (-1.30, 0.10, 3.68); Na (-2.09, 2.72, -0.84); Cl (-4.28, 1.50, -2.01); Na (-6.89, 1.28, -2.24); Na (-1.35, -4.03, -1.37); Na (0.91, -1.24, -2.40); Cl (0.73, -2.75, -0.22); Na (0.26, -4.09, 2.11); Cl (-0.86, 0.46, -1.43); Na (0.81, 1.64, 0.37); Cl (0.97, 0.11, 2.43); Cl (0.32, 3.90, -0.81); Cl (2.74, -3.59, 2.90); Na (2.71, -1.46, 1.10); Cl (2.72, 0.47, -1.16); Na (2.71, 3.27, -1.76); Na (5.10, -2.78, 3.09); Cl (5.17, 3.43, -1.20); Na (5.21, 1.06, -0.30); Cl (5.37, -0.95, 1.36)

**Tree cut from silver, Ag24, heated, 1.5 ps at each temperature**

temperature (K)  bonds left from before heating  pieces  outcome
300              100%                            1       bends but holds
700              96%                             1       bends but holds
1100             83%                             1       rearranges
1600             65%                             1       loses its order
2200             55%                             1       loses its order